Distorted molecules: calculated positions (Å) and forces (eV/Å, ±0.009); atoms in the order of the SMILES, hydrogens last

# C=C[C@H](S/C=C\CC(=O)O)C(C)(C)C

Energy above the relaxed shape: 0.577 eV

| atom | x (Å) | y (Å) | z (Å) | Fx (eV/Å) | Fy (eV/Å) | Fz (eV/Å) |
| --- | --- | --- | --- | --- | --- | --- |
| C1 | 1.957 | -1.873 | 0.946 | -0.194 | -0.816 | -0.320 |
| C2 | 1.149 | -0.839 | 1.138 | -0.305 | 0.880 | -0.061 |
| C3 | -0.319 | -0.848 | 0.704 | 1.189 | 0.206 | 1.202 |
| S4 | -0.538 | 0.388 | -0.583 | -0.438 | 0.807 | 0.096 |
| C5 | 0.361 | -0.333 | -1.859 | -0.128 | -2.403 | -0.170 |
| C6 | 0.834 | 0.293 | -2.928 | 0.752 | 1.168 | -0.227 |
| C7 | 0.825 | 1.797 | -3.102 | -2.518 | -0.601 | 1.377 |
| C8 | 1.901 | 2.343 | -3.937 | -2.731 | 1.552 | 2.074 |
| O9 | 2.635 | 1.694 | -4.543 | 3.536 | -2.436 | -2.793 |
| O10 | 1.864 | 3.673 | -3.941 | 1.217 | 1.525 | -0.922 |
| C11 | -1.266 | -0.564 | 1.918 | -0.703 | -0.578 | -1.673 |
| C12 | -2.716 | -0.687 | 1.391 | 0.317 | -0.403 | 0.985 |
| C13 | -1.030 | -1.624 | 2.975 | 0.543 | -0.212 | 0.635 |
| C14 | -1.096 | 0.806 | 2.482 | 2.034 | 0.742 | 2.172 |
| H15 | 2.998 | -1.861 | 1.204 | 0.267 | 0.121 | 0.142 |
| H16 | 1.585 | -2.805 | 0.505 | 0.107 | 0.387 | 0.153 |
| H17 | 1.562 | 0.109 | 1.567 | -0.580 | -0.922 | -0.442 |
| H18 | -0.568 | -1.816 | 0.262 | 0.007 | -0.020 | 0.175 |
| H19 | 0.406 | -1.470 | -1.833 | 0.036 | 1.565 | 0.032 |
| H20 | 1.342 | -0.260 | -3.689 | 0.068 | -0.338 | -0.305 |
| H21 | 0.794 | 2.262 | -2.085 | 0.061 | -0.072 | -0.841 |
| H22 | -0.162 | 2.063 | -3.591 | 0.997 | 0.050 | 0.487 |
| H23 | 2.593 | 3.981 | -4.547 | -1.019 | -0.440 | 0.847 |
| H24 | -3.371 | -0.566 | 2.252 | -0.254 | -0.012 | -0.022 |
| H25 | -2.886 | -1.674 | 0.975 | -0.053 | -0.192 | -0.115 |
| H26 | -2.981 | 0.048 | 0.655 | 0.059 | 0.377 | -0.312 |
| H27 | -1.169 | -2.635 | 2.567 | 0.143 | 0.252 | 0.082 |
| H28 | -1.767 | -1.490 | 3.774 | 0.125 | -0.045 | -0.031 |
| H29 | -0.008 | -1.550 | 3.434 | -0.918 | -0.090 | -0.494 |
| H30 | -0.036 | 0.947 | 2.927 | -1.502 | -0.197 | -0.783 |
| H31 | -1.755 | 0.976 | 3.351 | 0.030 | -0.201 | -0.438 |
| H32 | -1.253 | 1.605 | 1.786 | -0.144 | 0.340 | -0.511 |

# CC(C)[C@H]1CC[C@H](N(C)C)C1=O

Energy above the relaxed shape: 2.789 eV

| atom | x (Å) | y (Å) | z (Å) | Fx (eV/Å) | Fy (eV/Å) | Fz (eV/Å) |
| --- | --- | --- | --- | --- | --- | --- |
| C1 | -2.495 | -1.607 | -0.461 | 7.717 | 1.136 | 3.215 |
| C2 | -2.222 | -0.478 | 0.634 | 0.438 | -0.576 | -0.540 |
| C3 | -2.861 | -0.810 | 1.954 | -1.349 | -1.916 | 0.229 |
| C4 | -0.690 | -0.075 | 0.764 | -3.462 | -1.422 | 0.836 |
| C5 | 0.289 | -1.100 | 1.236 | -0.570 | -2.226 | -3.612 |
| C6 | 1.625 | -0.559 | 0.787 | -1.228 | 0.328 | -0.482 |
| C7 | 1.351 | 0.018 | -0.566 | -3.075 | -2.234 | -1.942 |
| N8 | 2.243 | 0.956 | -1.072 | 1.366 | -3.745 | -5.043 |
| C9 | 2.244 | 1.148 | -2.587 | -1.489 | -2.975 | 2.658 |
| C10 | 2.218 | 2.101 | -0.482 | 0.147 | 10.018 | 4.076 |
| C11 | -0.199 | 0.402 | -0.513 | 3.217 | 2.086 | 0.177 |
| O12 | -0.690 | 1.216 | -1.248 | -0.822 | -0.122 | -0.720 |
| H13 | -2.011 | -2.568 | -0.072 | -0.311 | 1.172 | -0.628 |
| H14 | -1.924 | -1.230 | -1.296 | -0.824 | -0.509 | -0.951 |
| H15 | -3.434 | -1.808 | -0.437 | -6.085 | -0.800 | -1.028 |
| H16 | -2.649 | 0.448 | 0.276 | -0.386 | 0.159 | -0.340 |
| H17 | -3.998 | -1.030 | 1.927 | 1.866 | 0.385 | -0.260 |
| H18 | -2.382 | -1.675 | 2.435 | -0.204 | -0.218 | -0.440 |
| H19 | -2.705 | -0.079 | 2.688 | 0.033 | 1.578 | 0.860 |
| H20 | -0.705 | 0.763 | 1.451 | 0.250 | 0.472 | 0.105 |
| H21 | 0.222 | -1.306 | 2.222 | -0.083 | -0.431 | 3.266 |
| H22 | 0.023 | -2.126 | 0.722 | 0.704 | 1.800 | 0.664 |
| H23 | 1.842 | 0.262 | 1.427 | 0.842 | 0.442 | 0.795 |
| H24 | 2.364 | -1.288 | 0.682 | 1.424 | -0.903 | 0.476 |
| H25 | 1.212 | -0.823 | -1.307 | 0.835 | 0.335 | 0.550 |
| H26 | 2.250 | 0.138 | -2.970 | 0.266 | -0.270 | -0.420 |
| H27 | 1.344 | 1.582 | -2.933 | -0.852 | 0.925 | -0.218 |
| H28 | 3.101 | 1.642 | -2.848 | 1.976 | 1.375 | -0.655 |
| H29 | 1.312 | 2.822 | -0.647 | 0.578 | -1.351 | 0.137 |
| H30 | 3.025 | 2.907 | -0.707 | -0.532 | -1.794 | -0.481 |
| H31 | 2.368 | 2.132 | 0.617 | -0.386 | -0.720 | -0.283 |

# C=CCc1cccc(/C=C\CO)c1

Energy above the relaxed shape: 6.566 eV

| atom | x (Å) | y (Å) | z (Å) | Fx (eV/Å) | Fy (eV/Å) | Fz (eV/Å) |
| --- | --- | --- | --- | --- | --- | --- |
| C1 | -2.239 | 0.883 | -1.724 | 7.181 | 16.250 | -1.954 |
| C2 | -2.634 | -0.161 | -1.450 | -6.762 | -19.761 | 0.846 |
| C3 | -1.754 | -1.597 | -1.353 | -2.416 | 4.901 | 7.578 |
| C4 | -0.342 | -1.141 | -0.967 | -1.441 | -4.407 | -4.796 |
| C5 | 0.500 | -1.449 | -2.075 | 6.628 | 5.609 | 9.744 |
| C6 | 1.938 | -1.054 | -1.832 | -7.402 | 0.504 | 5.186 |
| C7 | 2.247 | -0.534 | -0.546 | 3.113 | -2.073 | -0.081 |
| C8 | 1.366 | -0.488 | 0.580 | -0.479 | 0.000 | -4.364 |
| C9 | 1.878 | 0.150 | 1.703 | 2.321 | -0.170 | 7.289 |
| C10 | 1.259 | 1.039 | 2.602 | 0.152 | -4.273 | -4.390 |
| C11 | -0.063 | 1.580 | 2.273 | -1.482 | 0.633 | 3.287 |
| O12 | 0.039 | 2.909 | 2.666 | 0.897 | 3.739 | -0.426 |
| C13 | 0.034 | -0.834 | 0.292 | 2.206 | 1.366 | 0.034 |
| H14 | -1.151 | 1.096 | -1.499 | -1.067 | 0.148 | -0.839 |
| H15 | -2.887 | 1.743 | -1.888 | 0.277 | -0.072 | -0.178 |
| H16 | -3.671 | -0.551 | -1.677 | 0.727 | 1.078 | 0.716 |
| H17 | -2.366 | -1.991 | -0.323 | 1.870 | 0.360 | -2.681 |
| H18 | -1.929 | -2.260 | -2.113 | -0.110 | -1.215 | -2.023 |
| H19 | 0.323 | -1.776 | -2.926 | -2.560 | -3.016 | -7.368 |
| H20 | 2.668 | -1.188 | -2.446 | 4.153 | -0.839 | -4.012 |
| H21 | 3.439 | -0.532 | -0.318 | -2.960 | 0.665 | -0.447 |
| H22 | 2.851 | -0.462 | 2.262 | -2.250 | 2.137 | -2.038 |
| H23 | 1.719 | 1.303 | 3.489 | 0.733 | 0.537 | 1.555 |
| H24 | -0.999 | 1.244 | 2.959 | 2.221 | -0.006 | -1.773 |
| H25 | -0.302 | 1.629 | 1.261 | -0.572 | -1.073 | -1.785 |
| H26 | 0.724 | 3.371 | 2.091 | -1.402 | -1.025 | 1.189 |
| H27 | -0.704 | -0.666 | 0.986 | -1.580 | 0.003 | 1.730 |

# COCC(=O)C(=O)[N+](=O)[O-]

Energy above the relaxed shape: 0.316 eV

| atom | x (Å) | y (Å) | z (Å) | Fx (eV/Å) | Fy (eV/Å) | Fz (eV/Å) |
| --- | --- | --- | --- | --- | --- | --- |
| C1 | 0.950 | -1.303 | 1.474 | -1.057 | 0.087 | -1.198 |
| O2 | 0.703 | -0.180 | 0.590 | 0.070 | -0.568 | 0.954 |
| C3 | -0.481 | 0.535 | 0.941 | 1.944 | 0.848 | -1.430 |
| C4 | -0.688 | 1.421 | -0.289 | -1.001 | 0.181 | 1.589 |
| O5 | -1.416 | 2.379 | -0.268 | 0.242 | -0.045 | -0.427 |
| C6 | 0.090 | 1.064 | -1.525 | 0.332 | -0.550 | -1.291 |
| O7 | 0.841 | 1.719 | -2.148 | 0.202 | 0.289 | 0.163 |
| N8 | -0.313 | -0.341 | -2.126 | -2.607 | 2.955 | 4.358 |
| O9 | -1.361 | -0.728 | -1.602 | -0.071 | -0.523 | -0.395 |
| O10 | 0.354 | -0.823 | -2.921 | 2.466 | -2.225 | -3.368 |
| H11 | 1.837 | -1.816 | 1.117 | 0.041 | 0.135 | -0.015 |
| H12 | 0.077 | -1.989 | 1.386 | 0.586 | 0.316 | 0.289 |
| H13 | 1.080 | -0.963 | 2.488 | 0.039 | 0.084 | 0.387 |
| H14 | -1.314 | -0.110 | 1.020 | -1.020 | -0.720 | 0.365 |
| H15 | -0.331 | 1.191 | 1.805 | -0.169 | -0.264 | 0.021 |

# C#CC/C=C\C=C\COC

Energy above the relaxed shape: 0.374 eV

| atom | x (Å) | y (Å) | z (Å) | Fx (eV/Å) | Fy (eV/Å) | Fz (eV/Å) |
| --- | --- | --- | --- | --- | --- | --- |
| C1 | -0.607 | -3.769 | -3.084 | -1.184 | -1.769 | -0.963 |
| C2 | 0.007 | -2.859 | -2.655 | 1.615 | 2.464 | 1.304 |
| C3 | 0.758 | -1.715 | -2.106 | 1.332 | -0.381 | -0.990 |
| C4 | 0.224 | -0.406 | -2.584 | -0.949 | 1.688 | 0.669 |
| C5 | -0.169 | 0.647 | -1.780 | 0.862 | -2.131 | -0.552 |
| C6 | -0.080 | 0.676 | -0.332 | 0.619 | -0.339 | 0.997 |
| C7 | -0.439 | 1.749 | 0.412 | -0.178 | -0.108 | -2.708 |
| C8 | -0.371 | 1.846 | 1.843 | 0.433 | -0.320 | 2.075 |
| O9 | 0.185 | 0.672 | 2.410 | -0.021 | -0.122 | -1.591 |
| C10 | 0.275 | 0.716 | 3.773 | -2.640 | 1.389 | 1.088 |
| H11 | -1.135 | -4.567 | -3.514 | -0.277 | -0.403 | -0.143 |
| H12 | 0.798 | -1.771 | -1.029 | -0.073 | -0.040 | 0.270 |
| H13 | 1.835 | -1.805 | -2.469 | -1.173 | 0.012 | 0.444 |
| H14 | 0.091 | -0.288 | -3.667 | 0.104 | -0.126 | 0.469 |
| H15 | -0.572 | 1.505 | -2.258 | -0.260 | 0.675 | -0.353 |
| H16 | 0.388 | -0.189 | 0.207 | -0.687 | 0.876 | -0.590 |
| H17 | -0.816 | 2.636 | -0.133 | 0.120 | -0.500 | 0.470 |
| H18 | 0.234 | 2.694 | 2.168 | 0.184 | 0.311 | -0.105 |
| H19 | -1.354 | 2.021 | 2.284 | -0.333 | -0.018 | -0.001 |
| H20 | 0.865 | 1.550 | 4.122 | 0.398 | 0.290 | 0.204 |
| H21 | 0.635 | -0.194 | 4.124 | 0.940 | -1.496 | 0.489 |
| H22 | -0.770 | 0.820 | 4.242 | 1.169 | 0.048 | -0.482 |

# O=C1NC(=O)[C@H](C2CCC2)[C@H]1S

Energy above the relaxed shape: 5.422 eV

| atom | x (Å) | y (Å) | z (Å) | Fx (eV/Å) | Fy (eV/Å) | Fz (eV/Å) |
| --- | --- | --- | --- | --- | --- | --- |
| O1 | -0.717 | 0.996 | 3.427 | -1.117 | 0.276 | -4.493 |
| C2 | -0.981 | 0.848 | 2.119 | 9.189 | 2.993 | 13.235 |
| N3 | -1.951 | 0.304 | 1.719 | -14.840 | -7.213 | -5.392 |
| C4 | -1.995 | 0.055 | 0.254 | 0.274 | 2.314 | 1.667 |
| O5 | -2.922 | -0.357 | -0.362 | -0.303 | -0.700 | 0.227 |
| C6 | -0.747 | 0.731 | -0.207 | 3.027 | -3.921 | 1.415 |
| C7 | 0.037 | -0.391 | -1.073 | -5.588 | 9.885 | -6.375 |
| C8 | 1.480 | 0.015 | -1.638 | -1.845 | -1.454 | 0.993 |
| C9 | 1.645 | -1.591 | -1.637 | -0.385 | 5.364 | 7.111 |
| C10 | 0.359 | -1.653 | -0.756 | 4.100 | -5.723 | 3.603 |
| C11 | 0.063 | 0.911 | 1.194 | -1.252 | 5.542 | -5.459 |
| S12 | 0.530 | 2.779 | 1.109 | 0.141 | -1.643 | -0.067 |
| H13 | -2.934 | -0.008 | 2.193 | 3.615 | 1.335 | -0.700 |
| H14 | -1.024 | 1.609 | -0.754 | 0.371 | 0.474 | -0.371 |
| H15 | -0.815 | -0.342 | -1.936 | 2.241 | -0.587 | 1.000 |
| H16 | 1.589 | 0.555 | -2.590 | -0.180 | -0.180 | 0.597 |
| H17 | 1.877 | 0.554 | -0.762 | 0.877 | -0.383 | -0.690 |
| H18 | 2.552 | -1.917 | -1.277 | 1.871 | -0.863 | 1.448 |
| H19 | 1.566 | -1.977 | -2.471 | -1.383 | -3.363 | -8.391 |
| H20 | -0.258 | -2.518 | -0.816 | -0.841 | -0.295 | -0.309 |
| H21 | 0.735 | -1.614 | 0.287 | 0.012 | -0.587 | -0.044 |
| H22 | 0.861 | 0.278 | 1.266 | 1.934 | -1.442 | 0.592 |
| H23 | 1.008 | 2.784 | 2.345 | 0.079 | 0.173 | 0.401 |

# CC(=O)/C(=C/CC(=O)O)C1CC1

Energy above the relaxed shape: 5.948 eV

| atom | x (Å) | y (Å) | z (Å) | Fx (eV/Å) | Fy (eV/Å) | Fz (eV/Å) |
| --- | --- | --- | --- | --- | --- | --- |
| C1 | -2.869 | 1.043 | -0.114 | 1.184 | 5.094 | -3.049 |
| C2 | -1.772 | 1.231 | 0.839 | 0.993 | -13.984 | -20.822 |
| O3 | -1.625 | 1.741 | 1.721 | 1.226 | 13.082 | 21.013 |
| C4 | -0.253 | 0.316 | 0.437 | -6.494 | 3.783 | 1.069 |
| C5 | -0.341 | -0.389 | -0.603 | -1.601 | -4.120 | -5.338 |
| C6 | 0.768 | -1.384 | -1.016 | 0.991 | 4.784 | 0.136 |
| C7 | 0.293 | -2.584 | -1.586 | 2.935 | -3.028 | 0.085 |
| O8 | -0.831 | -2.873 | -1.704 | -2.517 | -1.210 | -0.898 |
| O9 | 1.393 | -3.470 | -1.854 | -0.416 | 3.420 | 0.795 |
| C10 | 0.546 | 0.696 | 1.476 | 6.547 | -0.507 | 2.489 |
| C11 | 2.116 | 0.907 | 0.843 | -1.676 | -0.113 | 1.780 |
| C12 | 1.383 | 2.013 | 1.481 | -2.394 | -1.153 | -1.540 |
| H13 | -3.717 | 1.530 | 0.242 | -1.500 | 1.259 | 0.508 |
| H14 | -2.594 | 1.518 | -1.237 | -0.534 | -0.996 | 3.174 |
| H15 | -3.173 | 0.134 | -0.339 | -0.719 | -4.617 | -0.663 |
| H16 | -1.386 | -0.412 | -1.381 | 3.335 | 0.102 | 2.526 |
| H17 | 1.300 | -0.785 | -1.806 | 0.062 | -0.879 | 0.422 |
| H18 | 1.483 | -1.478 | -0.186 | -0.267 | -0.407 | -0.427 |
| H19 | 1.097 | -4.317 | -2.067 | -1.172 | -2.011 | -0.640 |
| H20 | 0.521 | 0.121 | 2.490 | 0.053 | 1.181 | -2.017 |
| H21 | 2.861 | 0.447 | 1.421 | 1.057 | -0.549 | 0.306 |
| H22 | 2.160 | 0.858 | -0.229 | 0.043 | 0.051 | -0.009 |
| H23 | 1.475 | 2.355 | 2.459 | 0.994 | 0.419 | 1.386 |
| H24 | 0.991 | 2.762 | 0.825 | -0.128 | 0.399 | -0.283 |